Bond dissociation enthalpy by substituent, calculated (isolated molecules, 298.15 K, ±2 kJ/mol)

| substituent | molecule | product | bond dissociation enthalpy (kJ/mol) |
| --- | --- | --- | --- |
| H | CC(C)CN(C)C | [CH2]C(C)CN(C)C + [H] | 425 |
| hydroxymethyl | CC(CCO)CN(C)C | [CH2]C(CCO)CN(C)C + [H] | 426 |
| phenyl | CC(Cc1ccccc1)CN(C)C | [CH2]C(Cc1ccccc1)CN(C)C + [H] | 426 |
| cyclopropyl | CC(CC1CC1)CN(C)C | [CH2]C(CC1CC1)CN(C)C + [H] | 426 |
| amino | CC(CN)CN(C)C | [CH2]C(CN)CN(C)C + [H] | 427 |

| substituent | molecule | product | bond dissociation enthalpy (kJ/mol) |
| --- | --- | --- | --- |
| vinyl | C=CCCC(C)P(C)(C)=O | [CH2]C=C + [CH2]C(C)P(C)(C)=O | 308 |
| amino | CC(CCN)P(C)(C)=O | [CH2]C(C)P(C)(C)=O + [CH2]N | 346 |
| H | CCC(C)P(C)(C)=O | [CH3] + [CH2]C(C)P(C)(C)=O | 368 |
| aminomethyl | CC(CCCN)P(C)(C)=O | [CH2]C(C)P(C)(C)=O + [CH2]CN | 374 |
| carbamoyl | CC(CCC(N)=O)P(C)(C)=O | [CH2]C(C)P(C)(C)=O + [CH2]C(N)=O | 379 |

| substituent | molecule | product | bond dissociation enthalpy (kJ/mol) |
| --- | --- | --- | --- |
| benzyl | CN(C)N1CC(Cc2ccccc2)CC1=O | CN(C)N1CC(Cc2ccccc2)[CH]C1=O + [H] | 396 |
| formyl | CN(C)N1CC(C=O)CC1=O | CN(C)N1CC(C=O)[CH]C1=O + [H] | 400 |
| chloro | CN(C)N1CC(Cl)CC1=O | CN(C)N1CC(Cl)[CH]C1=O + [H] | 401 |
| acetamido | CC(=O)NC1CC(=O)N(N(C)C)C1 | CC(=O)NC1[CH]C(=O)N(N(C)C)C1 + [H] | 404 |
| hydroxy | CN(C)N1CC(O)CC1=O | CN(C)N1CC(O)[CH]C1=O + [H] | 405 |